# Calculated conformers (gas phase, atoms numbered as in the SMILES, hydrogens last, from a machine-learned potential, ±0.1 kcal/mol)

## COC(=O)CC(=S)CC(=O)O

conformer,shape,energy above the lowest (kcal/mol)
1,C1-O2-C3-O4 -1°; O2-C3-C5-C6 169°; C3-C5-C6-S7 -119°; C5-C6-C8-C9 60°; C6-C8-C9-O10 -9°,0.00
2,C1-O2-C3-O4 -5°; O2-C3-C5-C6 -104°; C3-C5-C6-S7 134°; C5-C6-C8-C9 85°; C6-C8-C9-O10 0°,0.64
3,C1-O2-C3-O4 0°; O2-C3-C5-C6 168°; C3-C5-C6-S7 -111°; C5-C6-C8-C9 85°; C6-C8-C9-O10 134°,1.69
4,C1-O2-C3-O4 -1°; O2-C3-C5-C6 33°; C3-C5-C6-S7 -119°; C5-C6-C8-C9 69°; C6-C8-C9-O10 -4°,1.83
5,C1-O2-C3-O4 0°; O2-C3-C5-C6 -172°; C3-C5-C6-S7 110°; C5-C6-C8-C9 -64°; C6-C8-C9-O10 159°,1.97

## COC(=O)CC(=S)Cl

conformer,shape,energy above the lowest (kcal/mol)
1,C1-O2-C3-O4 2°; O2-C3-C5-C6 42°; C3-C5-C6-S7 -120°,0.00
2,C1-O2-C3-O4 -1°; O2-C3-C5-C6 171°; C3-C5-C6-S7 108°,0.07
3,C1-O2-C3-O4 -179°; O2-C3-C5-C6 176°; C3-C5-C6-S7 105°,7.96

## COC(=O)CC(=S)OC(F)(F)F

conformer,shape,energy above the lowest (kcal/mol)
1,C1-O2-C3-O4 0°; O2-C3-C5-C6 179°; C3-C5-C6-S7 105°; C5-C6-O8-C9 175°; C6-O8-C9-F10 -59°,0.00
2,C1-O2-C3-O4 1°; O2-C3-C5-C6 31°; C3-C5-C6-S7 -118°; C5-C6-O8-C9 -178°; C6-O8-C9-F10 60°,0.22
3,C1-O2-C3-O4 0°; O2-C3-C5-C6 173°; C3-C5-C6-S7 102°; C5-C6-O8-C9 -24°; C6-O8-C9-F10 66°,3.72
4,C1-O2-C3-O4 -1°; O2-C3-C5-C6 -12°; C3-C5-C6-S7 104°; C5-C6-O8-C9 -20°; C6-O8-C9-F10 -57°,3.87

## COC(=O)CC(=S)P(C)C

conformer,shape,energy above the lowest (kcal/mol)
1,C1-O2-C3-O4 0°; O2-C3-C5-C6 -172°; C3-C5-C6-S7 89°; C5-C6-P8-C9 155°,0.00
2,C1-O2-C3-O4 1°; O2-C3-C5-C6 -30°; C3-C5-C6-S7 103°; C5-C6-P8-C9 51°,0.57
3,C1-O2-C3-O4 4°; O2-C3-C5-C6 95°; C3-C5-C6-S7 118°; C5-C6-P8-C9 -160°,0.79
4,C1-O2-C3-O4 2°; O2-C3-C5-C6 26°; C3-C5-C6-S7 77°; C5-C6-P8-C9 160°,1.07
5,C1-O2-C3-O4 0°; O2-C3-C5-C6 170°; C3-C5-C6-S7 122°; C5-C6-P8-C9 -140°,2.67

## COC(=O)CC(=S)S

conformer,shape,energy above the lowest (kcal/mol)
1,C1-O2-C3-O4 1°; O2-C3-C5-C6 98°; C3-C5-C6-S7 -125°; C5-C6-S8-H14 -5°,0.00
2,C1-O2-C3-O4 -1°; O2-C3-C5-C6 -178°; C3-C5-C6-S7 94°; C5-C6-S8-H14 177°,0.86
3,C1-O2-C3-O4 2°; O2-C3-C5-C6 64°; C3-C5-C6-S7 -118°; C5-C6-S8-H14 -179°,0.91
4,C1-O2-C3-O4 1°; O2-C3-C5-C6 36°; C3-C5-C6-S7 78°; C5-C6-S8-H14 180°,1.15

## COC(=O)CC(C)=S

conformer,shape,energy above the lowest (kcal/mol)
1,C1-O2-C3-O4 0°; O2-C3-C5-C6 179°; C3-C5-C6-C7 68°,0.00
2,C1-O2-C3-O4 0°; O2-C3-C5-C6 53°; C3-C5-C6-C7 55°,0.67
3,C1-O2-C3-O4 180°; O2-C3-C5-C6 -97°; C3-C5-C6-C7 -71°,6.95
4,C1-O2-C3-O4 178°; O2-C3-C5-C6 177°; C3-C5-C6-C7 71°,7.40